Bonds broken and formed, computed (isolated molecules, 298.15 K, bond dissociation enthalpies in kJ/mol, from a machine-learned potential, ±2 kJ/mol)

CC(C)(CS)C(=O)O + methane (C) -> CCS + CC(C)C(=O)O: ΔH 21 kJ/mol
  broken: C-C in CC(C)(CS)C(=O)O 309, C-H in methane (C) 438
  formed: C-C in CCS 350, C-H in CC(C)C(=O)O 376

CC(C)(CS)C(N)=O + methane (C) -> methylamine (CN) + CC(C)(C=O)CS: ΔH 124 kJ/mol
  broken: N-C in CC(C)(CS)C(N)=O 413, C-H in methane (C) 438
  formed: N-C in methylamine (CN) 352, C-H in CC(C)(C=O)CS 375

CC(C)(Cc1ccccc1)C(N)=O + hydrogen ([H][H]) -> CC(C)Cc1ccccc1 + formamide (NC=O): ΔH -9 kJ/mol
  broken: C-C in CC(C)(Cc1ccccc1)C(N)=O 354, H-H in hydrogen ([H][H]) 435
  formed: C-H in CC(C)Cc1ccccc1 405, C-H in formamide (NC=O) 393